Isomers (calculated, isolated molecules, 298.15 K)

**C14H13F4N5 (±1.4 kJ/mol)**

{"isomer": "FCc1nc(F)nn1/C=C\\c1nc(C(F)F)cc2c1CCCN2", "relative_enthalpy_kj_per_mol": 17}
{"isomer": "FCc1nc(F)nn1/C=C/c1nc(C(F)F)cc2c1CCCN2", "relative_enthalpy_kj_per_mol": 0}

**C10H16O (±0.9 kJ/mol)**

{"isomer": "C1CO[C@H]2CC[C@@H]3CC[C@]32C1", "relative_enthalpy_kj_per_mol": 220}
{"isomer": "C1CO[C@H]2CC[C@H]3CC[C@@]32C1", "relative_enthalpy_kj_per_mol": 96}
{"isomer": "C1CO[C@H]2CC[C@@H]3CC[C@@]32C1", "relative_enthalpy_kj_per_mol": 1}
{"isomer": "C1CO[C@H]2CC[C@H]3CC[C@]32C1", "relative_enthalpy_kj_per_mol": 0}

**C8H9F2NO (±2 kJ/mol)**

{"isomer": "FC(F)c1cc(C2CCC2)no1", "relative_enthalpy_kj_per_mol": 273}
{"isomer": "CCC(F)(F)/C=C/c1ccno1", "relative_enthalpy_kj_per_mol": 206}
{"isomer": "C/N=C(\\Cc1ccco1)C(F)F", "relative_enthalpy_kj_per_mol": 174}
{"isomer": "COc1cccc(C(F)F)c1N", "relative_enthalpy_kj_per_mol": 71}
{"isomer": "N[C@](O)(F)Cc1ccc(F)cc1", "relative_enthalpy_kj_per_mol": 0}

**C5H5NO3 (±1.7 kJ/mol)**

{"isomer": "O/N=C\\c1cc(O)co1", "relative_enthalpy_kj_per_mol": 163}
{"isomer": "COc1cc(C=O)on1", "relative_enthalpy_kj_per_mol": 141}
{"isomer": "COc1cc(C=O)no1", "relative_enthalpy_kj_per_mol": 140}
{"isomer": "O=Cc1cc(CO)no1", "relative_enthalpy_kj_per_mol": 123}
{"isomer": "COC(=O)c1cnoc1", "relative_enthalpy_kj_per_mol": 57}
{"isomer": "O=Cc1nc(CO)co1", "relative_enthalpy_kj_per_mol": 22}
{"isomer": "Cc1cc(C(=O)O)on1", "relative_enthalpy_kj_per_mol": 6}
{"isomer": "Cc1cc(C(=O)O)no1", "relative_enthalpy_kj_per_mol": 0}

**C4H6N2O2Si (±0.8 kJ/mol)**

{"isomer": "N#C/C=N/OC(=O)C[SiH3]", "relative_enthalpy_kj_per_mol": 3}
{"isomer": "N#C/C=N\\OC(=O)C[SiH3]", "relative_enthalpy_kj_per_mol": 0}

**C6H8N2O2S3 (±2 kJ/mol)**

{"isomer": "CCSc1snc(SC)c1[N+](=O)[O-]", "relative_enthalpy_kj_per_mol": 272}
{"isomer": "NS(=O)(=O)[C@H]1C[C@@H]1Sc1ccsn1", "relative_enthalpy_kj_per_mol": 72}
{"isomer": "CS(=O)(=O)NC(=S)Nc1cccs1", "relative_enthalpy_kj_per_mol": 0}